Calculated positions (Å) and forces (kJ/mol/Å, ±0.9), distorted molecules. Atoms in the order of the SMILES, hydrogens last

**COC[C@H]1N[C@@H]1C(C)(C)C**

Energy above the relaxed shape: 210.8 kJ/mol

27
positions, forces
C 0.179 -3.489 -1.839 -101.3 -527.2 -160.1
O 0.314 -2.407 -1.111 132.0 291.1 132.0
C -0.722 -2.178 -0.194 -42.4 78.7 -94.8
C -0.452 -0.905 0.581 -141.6 -55.1 209.6
N 0.889 -0.636 1.080 170.9 -211.3 6.4
C 0.397 0.223 0.043 -153.8 -305.7 -68.6
C 0.103 1.575 0.366 187.0 373.4 317.8
C 1.573 2.289 0.425 -402.5 358.6 -491.0
C -0.548 1.754 1.791 156.9 277.2 -138.6
C -0.792 2.216 -0.629 23.9 307.1 81.1
H 0.999 -3.696 -2.597 -60.3 57.8 131.4
H -0.752 -3.531 -2.435 4.4 41.7 0.5
H 0.022 -4.459 -1.161 70.4 148.4 -109.1
H -0.853 -3.090 0.390 -5.1 13.1 48.1
H -1.646 -1.983 -0.766 0.0 -33.9 17.1
H -1.267 -0.799 1.428 148.4 26.6 -189.6
H 1.498 -1.414 0.682 -70.7 154.9 53.1
H 0.702 0.007 -0.962 40.0 10.5 -42.5
H 1.420 3.463 0.661 27.6 -246.3 -68.2
H 2.168 1.941 1.152 223.9 -170.6 209.8
H 1.938 2.208 -0.734 -17.8 18.4 293.4
H 0.048 1.326 2.527 86.6 -125.3 118.6
H -0.499 2.861 2.080 -37.7 -122.9 -70.5
H -1.536 1.421 1.835 -148.5 -50.8 6.7
H -1.710 1.715 -0.510 -136.3 -51.7 -63.0
H -0.348 2.180 -1.592 -4.4 -27.7 -113.8
H -0.992 3.369 -0.419 50.1 -229.3 -15.9

**NCCNC(=O)Cc1ccco1**

Energy above the relaxed shape: 15.5 kJ/mol

24
positions, forces
N 2.190 1.668 -0.691 1.4 -1.7 -0.9
C 0.987 2.491 -0.814 -6.5 7.3 -1.8
C 0.145 2.343 0.437 -195.2 114.4 -19.9
N -0.176 0.949 0.639 -4.8 14.3 0.3
C -1.305 0.558 1.263 -4.1 -0.9 4.5
O -2.142 1.338 1.690 -0.1 -2.7 -0.6
C -1.487 -0.948 1.440 -2.8 1.1 -0.9
C -0.880 -1.808 0.395 1.9 0.2 1.3
C -1.394 -2.516 -0.641 1.4 -0.3 0.4
C -0.282 -3.115 -1.318 3.9 1.3 2.4
C 0.824 -2.724 -0.643 -0.8 -1.1 -2.1
O 0.483 -1.928 0.410 -2.8 -0.2 -0.6
H 2.831 2.079 -0.025 0.6 0.0 0.1
H 2.681 1.614 -1.573 -1.7 0.5 2.4
H 1.194 3.554 -0.980 -0.4 -2.5 0.6
H 0.418 2.125 -1.668 0.1 0.2 -0.9
H 0.688 2.743 1.300 -10.0 3.7 -1.5
H -0.879 2.955 0.346 220.0 -133.3 20.9
H 0.524 0.274 0.375 1.1 0.0 -2.8
H -2.560 -1.123 1.475 2.1 0.1 0.1
H -1.082 -1.207 2.420 0.0 0.1 0.4
H -2.437 -2.600 -0.890 -1.3 0.3 -0.3
H -0.306 -3.751 -2.184 -0.2 -0.8 -1.2
H 1.874 -2.913 -0.766 -1.4 0.0 0.2

**C[Si](C)(C)C(=O)CCC(=O)[C@H]1CO1**

Energy above the relaxed shape: 47.2 kJ/mol

29
positions, forces
C -3.035 -0.870 1.256 35.1 60.5 13.6
Si -1.712 0.451 1.266 5.8 -49.4 -41.6
C -0.625 0.374 2.752 -71.6 -19.3 94.8
C -2.381 2.143 0.968 116.6 92.3 119.2
C -0.549 0.045 -0.173 158.0 -219.5 -143.8
O -0.364 -1.149 -0.530 -68.3 171.6 76.8
C 0.338 1.091 -0.862 -190.6 24.7 13.1
C 1.427 0.538 -1.692 117.2 -48.5 -120.8
C 2.450 -0.238 -0.860 -99.3 167.6 327.0
O 2.591 0.053 0.367 -0.8 -96.9 -321.7
C 3.206 -1.327 -1.480 78.4 -62.9 69.9
C 2.502 -2.436 -2.159 -207.9 180.9 17.8
O 3.195 -1.418 -2.870 -4.8 -5.5 -104.6
H -3.617 -0.786 0.360 -34.2 7.3 -58.4
H -2.639 -1.868 1.285 31.5 -35.3 8.9
H -3.711 -0.731 2.082 -30.4 -0.5 45.0
H -1.257 0.592 3.643 44.8 -6.6 -40.5
H -0.231 -0.635 2.887 6.3 9.1 -6.0
H 0.192 1.080 2.733 23.4 16.8 -4.6
H -2.925 2.202 0.070 -82.2 7.4 -106.6
H -3.010 2.431 1.806 -30.8 5.3 1.2
H -1.590 2.934 0.929 -40.8 -73.7 -1.9
H -0.379 1.700 -1.458 54.3 -12.3 22.5
H 0.733 1.712 -0.097 30.2 77.6 69.7
H 1.029 -0.124 -2.476 22.2 23.4 18.5
H 1.988 1.360 -2.223 -46.7 -71.9 44.2
H 4.166 -1.543 -1.015 -17.0 3.7 4.8
H 2.934 -3.382 -2.171 69.1 -134.1 -1.4
H 1.376 -2.373 -2.212 132.2 -11.9 4.4

**NC(=O)/C=C\CO**

Energy above the relaxed shape: 152.6 kJ/mol

14
positions, forces
N 1.785 -1.298 -1.088 768.0 -487.2 48.8
C 1.068 -0.644 -0.270 -416.3 373.7 -60.1
O 1.346 -0.303 0.854 71.3 -45.1 145.1
C -0.140 -0.105 -1.001 -244.3 144.9 422.5
C -1.235 0.508 -0.395 414.1 -165.0 291.9
C -1.389 0.835 1.158 333.6 -343.5 -124.9
O -0.399 1.670 1.639 183.1 93.5 24.0
H 1.653 -1.625 -2.023 -70.4 29.5 1.6
H 2.734 -1.747 -0.573 -325.7 157.7 -197.0
H -0.260 -0.238 -2.000 12.9 -59.4 -276.2
H -2.046 0.712 -0.953 -243.8 81.4 -201.0
H -1.270 -0.106 1.775 -55.4 35.9 -101.1
H -2.332 1.186 1.327 -215.7 140.0 46.8
H 0.504 1.213 1.601 -211.3 43.3 -20.6

**CC(C)(C)Cc1cccc(OS(=O)(=O)O)c1**

Energy above the relaxed shape: 91.3 kJ/mol

32
positions, forces
C 0.906 -0.910 -2.278 21.2 -13.0 0.8
C 1.634 -1.019 -0.940 -154.3 12.2 90.7
C 2.090 0.367 -0.492 16.5 -14.1 -1.4
C 2.720 -2.003 -0.958 422.5 294.9 -486.0
C 0.723 -1.670 0.124 -84.0 36.3 32.8
C -0.555 -0.934 0.414 -7.5 -6.4 7.8
C -1.733 -1.233 -0.275 1.3 3.1 2.5
C -2.907 -0.530 -0.034 -0.8 1.6 0.0
C -2.931 0.498 0.903 4.1 -1.1 0.1
C -1.759 0.780 1.584 -4.4 -1.2 -2.6
O -1.789 1.783 2.569 0.7 1.9 1.1
S -1.251 3.210 2.167 -2.9 0.4 1.1
O -0.014 3.081 1.485 1.0 -0.1 -1.2
O -1.415 4.001 3.316 0.3 -0.4 0.3
O -2.330 3.680 1.116 2.1 -0.7 -1.5
C -0.583 0.084 1.366 -3.5 0.4 -3.1
H 0.569 -1.889 -2.621 -1.6 -1.6 -1.4
H 1.575 -0.500 -3.035 2.6 -1.7 0.1
H 0.038 -0.256 -2.207 0.9 0.3 5.3
H 2.621 0.316 0.460 0.2 0.8 1.0
H 1.252 1.053 -0.373 -1.6 -5.5 -1.3
H 2.769 0.792 -1.232 3.0 -2.0 -1.6
H 3.399 -2.017 -0.165 41.2 -30.1 165.1
H 2.564 -2.919 -1.435 -75.0 -155.7 -11.5
H 3.539 -1.505 -1.849 -178.2 -123.1 204.1
H 1.299 -1.765 1.049 -2.8 2.5 -3.9
H 0.483 -2.682 -0.208 -1.4 2.6 -1.0
H -1.729 -2.030 -1.006 -0.1 -1.4 -0.8
H -3.809 -0.782 -0.573 -0.6 -0.1 0.2
H -3.828 1.060 1.117 -0.3 0.2 0.6
H -1.983 3.510 0.231 -1.0 0.3 1.3
H 0.300 0.346 1.929 2.4 0.6 2.3

**CC(=O)N[C@H]1C(=O)OC[C@H]1CC#N**

Energy above the relaxed shape: 51.8 kJ/mol

23
positions, forces
C -3.421 -0.256 0.384 -64.5 158.5 -194.4
C -2.136 0.337 -0.089 249.3 -15.8 -127.0
O -1.920 0.799 -1.223 -90.0 -36.6 146.5
N -1.041 0.208 0.765 -213.5 -52.5 131.4
C 0.198 0.870 0.478 -25.5 -226.6 58.7
C 1.074 0.654 1.706 224.6 7.8 -169.6
O 0.773 0.482 2.832 -45.4 -5.0 83.7
O 2.409 0.635 1.267 -151.0 -22.2 53.8
C 2.429 0.738 -0.156 -48.7 51.5 -77.3
C 1.019 0.312 -0.695 123.6 36.9 218.2
C 0.898 -1.191 -0.800 175.7 -55.7 64.1
C 1.864 -1.732 -1.758 93.7 -14.2 -193.8
N 2.593 -2.057 -2.619 -99.5 36.5 146.8
H -3.850 -0.869 -0.409 15.2 1.4 7.0
H -4.094 0.598 0.503 -10.8 -21.6 15.7
H -3.352 -0.789 1.267 22.1 -96.7 168.8
H -1.245 -0.060 1.767 60.6 57.4 -162.8
H 0.047 1.891 0.357 -18.6 196.3 -37.0
H 2.645 1.777 -0.417 -10.2 -2.2 -4.5
H 3.226 0.134 -0.551 25.9 -34.8 3.8
H 0.761 0.796 -1.602 -12.8 31.1 -81.1
H 1.136 -1.745 0.134 -50.8 62.9 -18.6
H -0.062 -1.429 -1.137 -149.3 -56.5 -32.5

**C#CCOC(=O)CC#CC**

Energy above the relaxed shape: 50.5 kJ/mol

18
positions, forces
C -3.927 3.256 -0.244 1.4 -0.3 0.5
C -3.139 2.474 0.221 -3.1 -0.9 8.3
C -2.201 1.529 0.812 -4.5 11.8 -21.6
O -1.288 1.110 -0.213 29.4 -56.5 102.0
C -0.358 0.193 0.303 -19.8 369.9 -1089.2
O -0.304 -0.186 1.338 32.4 -315.3 890.8
C 0.553 -0.130 -0.937 -17.0 -14.2 85.5
C 1.583 -1.095 -0.581 5.3 1.5 -17.8
C 2.439 -1.892 -0.295 4.9 -5.7 5.0
C 3.472 -2.857 0.067 -0.9 -0.1 0.0
H -4.616 3.948 -0.659 -1.3 0.9 -1.1
H -1.643 1.990 1.626 -3.7 4.8 3.0
H -2.721 0.661 1.213 -6.6 1.0 1.5
H -0.070 -0.501 -1.752 -9.2 2.0 17.1
H 0.997 0.800 -1.297 -8.8 1.8 15.2
H 4.462 -2.459 -0.143 0.8 0.0 0.1
H 3.350 -3.782 -0.494 0.0 0.1 0.2
H 3.417 -3.092 1.128 0.5 -0.7 0.8